# Proton affinities, computed (isolated molecules, 298.15 K, ±0.02 eV)

## CNc1cccnc1C(=O)OC

{"ion_formed": "CNc1ccc[nH+]c1C(=O)OC", "atom": "N", "proton_affinity_ev": 10.100}
{"ion_formed": "C[NH2+]c1cccnc1C(=O)OC", "atom": "N", "proton_affinity_ev": 9.486}
{"ion_formed": "CNc1cccnc1C(=[OH+])OC", "atom": "O", "proton_affinity_ev": 9.469}

## CP(C)C=COCc1ccc(F)cc1

{"ion_formed": "C[PH+](C)C=COCc1ccc(F)cc1", "atom": "P", "proton_affinity_ev": 10.093}
{"ion_formed": "CP(C)C=C[OH+]Cc1ccc(F)cc1", "atom": "O", "proton_affinity_ev": 8.287}

## CSc1nc(O)cc(N(C)C)n1

{"ion_formed": "CSc1nc(N(C)C)cc(O)[nH+]1", "atom": "N", "proton_affinity_ev": 10.001}
{"ion_formed": "CSc1nc(O)cc(N(C)C)[nH+]1", "atom": "N", "proton_affinity_ev": 9.962}
{"ion_formed": "CSc1nc(O)cc([NH+](C)C)n1", "atom": "N", "proton_affinity_ev": 9.413}
{"ion_formed": "C[SH+]c1nc(O)cc(N(C)C)n1", "atom": "S", "proton_affinity_ev": 8.801}
{"ion_formed": "CSc1nc([OH2+])cc(N(C)C)n1", "atom": "O", "proton_affinity_ev": 7.864}

## C=C(C)C=NCc1ccc(F)cc1

{"ion_formed": "C=C(C)C=[NH+]Cc1ccc(F)cc1", "atom": "N", "proton_affinity_ev": 9.877}

## CC(=O)Nc1cccnc1C(C)C

{"ion_formed": "CC(=O)Nc1ccc[nH+]c1C(C)C", "atom": "N", "proton_affinity_ev": 9.981}
{"ion_formed": "CC(=[OH+])Nc1cccnc1C(C)C", "atom": "O", "proton_affinity_ev": 9.148}

## C#CCN(C)C(=O)CCc1ccccc1

{"ion_formed": "C#CCN(C)C(=[OH+])CCc1ccccc1", "atom": "O", "proton_affinity_ev": 9.637}

## C(=CCC1CO1)Cc1ccccc1

{"ion_formed": "C(=CCC1C[OH+]1)Cc1ccccc1", "atom": "O", "proton_affinity_ev": 8.814}

## C=Cc1ccc(OC(C)=O)cc1

{"ion_formed": "C=Cc1ccc(OC(C)=[OH+])cc1", "atom": "O", "proton_affinity_ev": 8.725}
{"ion_formed": "C=Cc1ccc([OH+]C(C)=O)cc1", "atom": "O", "proton_affinity_ev": 7.909}

## CC(=O)Nc1cccc(C(=O)Oc2cccc(Br)c2)c1

{"ion_formed": "CC(=[OH+])Nc1cccc(C(=O)Oc2cccc(Br)c2)c1", "atom": "O", "proton_affinity_ev": 9.086}
{"ion_formed": "CC(=O)Nc1cccc(C(=[OH+])Oc2cccc(Br)c2)c1", "atom": "O", "proton_affinity_ev": 8.928}

## O=CCCCCC=O

{"ion_formed": "O=CCCCCC=[OH+]", "atom": "O", "proton_affinity_ev": 9.036}